Tautomers, computed (gas phase, 298.15 K, ±0.8 kcal/mol)

tautomer A	tautomer B	ΔH (A to B) (kcal/mol)	ΔG (A to B) (kcal/mol)
CC(C)(C)C(OC=CC=NO)c1nc(Br)ns1	CC(C)(C)C(OC=CCN=O)c1nc(Br)ns1	19.8	19.1
CC(C)(C)C(Oc1ccc[nH]1)C(O)Cc1ncc(C(=O)O)[nH]1	CC(C)(C)C(Oc1ccc[nH]1)C(O)C=C1N=CC(C(=O)O)N1	31.4	30.2
CC(C)(C)C(Oc1ccc[nH]1)C(O)Cc1ncc(C(=O)O)[nH]1	CC(C)(C)C(Oc1ccc[nH]1)C(O)CC1=NC(C(=O)O)C=N1	21.0	21.2
CC(C)(C)C(Oc1ccc[nH]1)C(O)Cc1ncc(C(=O)O)[nH]1	CC(C)(C)C(Oc1ccc[nH]1)C(O)CC1=NC(=C(O)O)C=N1	26.9	26.4
CC(C)(C)C(Oc1ccc[nH]1)C(O)Cc1ncc(C(=O)O)[nH]1	CC(C)(C)C(Oc1ccc[nH]1)C(O)Cc1nc(C(=O)O)c[nH]1	-0.5	0.1
CC(C)(C)C(Oc1ccccc1)c1cnc[nH]1	CC(C)(C)C(Oc1ccccc1)c1c[nH]cn1	-0.6	-0.7
CC(C)(C)C(c1c[nH]cn1)S(N)(=O)=O	CC(C)(C)C(c1cnc[nH]1)S(N)(=O)=O	0.2	0.2
CC(C)(C)C1(C(=O)Nc2nnco2)NC1B(O)O	CC(C)(C)C1(C(=O)N=c2[nH]nco2)NC1B(O)O	3.0	2.2
CC(C)(C)C1(C(=O)Nc2nnco2)NC1B(O)O	CC(C)(C)C1(C(O)=Nc2nnco2)NC1B(O)O	-0.7	-0.9